Geometry (calculated, gas phase, Å, at the energy minimum)

C#C[C@@H]1[C@@H](F)O[C@H](C#COCCOC(F)(F)F)N1C#N, C11H8F4N2O3:

28
C11H8F4N2O3
O 2.82 -1.72 0.13
H 3.91 0.35 -0.83
C -0.57 2.03 0.56
H -1.80 2.23 -2.18
C 2.35 -0.40 0.44
C -2.69 0.89 0.51
F 2.67 -2.47 2.21
F 2.92 -3.83 0.56
N -1.68 1.75 -0.13
C 0.95 0.58 -1.90
N 0.41 2.28 1.14
H 2.75 -0.08 1.40
C -2.12 -0.28 1.18
C 2.85 0.52 -0.63
H 1.26 -0.39 0.48
H -4.03 -0.45 -0.65
C -1.55 1.36 -1.57
O -2.55 0.37 -1.74
H -1.15 -2.07 2.18
H -3.31 1.47 1.18
H 2.67 1.55 -0.34
C -0.23 0.85 -1.86
C 2.37 -2.69 0.93
O 2.20 0.27 -1.91
F 1.04 -2.83 0.87
C -3.48 0.48 -0.73
C -1.61 -1.23 1.71
F -4.39 1.48 -1.02

Rotational constants (GHz): 0.575, 0.201, 0.179

C#C[C@@H]1[C@H](F)O[C@@H](C#COCCOC(F)(F)F)N1C#N, C11H8F4N2O3:

28
C11H8F4N2O3
C -1.44 -1.70 0.72
H 3.08 2.55 -1.71
O 3.53 0.86 -2.83
F 4.83 2.53 -3.52
F 5.04 0.54 -4.33
O 1.04 -0.07 -1.85
F 3.34 1.75 -4.86
O -2.81 -1.69 0.31
H 1.22 1.54 -0.55
C -0.56 -1.23 -0.32
F -3.61 -2.85 2.07
H -1.19 -2.71 1.05
H -3.17 0.38 2.07
C 0.21 -0.67 -1.06
C -3.19 -0.95 4.97
C -3.02 -0.82 3.78
H 1.86 2.09 -2.94
C -2.83 -0.62 2.35
C -0.65 0.28 1.89
N 0.04 1.21 1.90
H -3.34 -1.08 6.01
H -4.58 -1.33 1.20
C -3.56 -1.63 1.46
N -1.43 -0.81 1.91
C 4.17 1.41 -3.86
C 2.57 1.72 -2.20
C 1.86 0.91 -1.16
H 2.56 0.37 -0.52

Rotational constants (GHz): 1.104, 0.098, 0.093

COC(=O)[C@@H]1CN[C@](F)(S(N)(=O)=O)C1, C6H11FN2O4S:

25
C6H11FN2O4S
H 1.54 -3.71 -2.42
C -0.02 -0.94 0.81
O -0.97 -1.59 -2.14
H -0.19 1.04 -1.14
H -1.13 4.55 1.87
N 1.12 -2.81 -2.58
H 0.16 -1.51 1.72
C -0.85 1.38 1.42
H 1.70 -0.40 -1.87
H -1.83 3.29 2.92
H 1.16 0.71 1.56
C 0.70 0.89 -0.52
O -0.48 -3.64 -0.81
H 0.75 -2.71 -3.52
C -1.55 3.55 1.91
O -1.93 0.96 1.74
O -0.51 2.68 1.44
N 1.46 -0.29 -0.90
H 1.32 1.78 -0.58
H -2.42 3.47 1.26
C 0.89 -1.44 -0.30
S -0.05 -2.46 -1.48
C 0.30 0.54 0.91
H -1.07 -1.07 0.54
F 1.88 -2.29 0.17

Rotational constants (GHz): 1.441, 0.329, 0.318

CCc1sc([N+](=O)[O-])c(O)c1[N+](=O)[O-], C6H6N2O5S:

20
C6H6N2O5S
H 1.81 -1.86 1.71
H 1.36 -3.49 1.20
C 1.05 -2.45 1.20
C 0.85 -1.97 -0.24
H 1.78 -2.07 -0.79
H -1.63 3.11 -0.29
O -3.04 -0.29 -0.75
H 0.10 -2.58 -0.73
C -0.83 0.02 -0.27
N -2.04 -0.77 -0.24
O -0.11 4.10 -0.37
C -0.85 1.45 -0.32
S 1.64 0.67 -0.38
N 0.82 3.27 -0.39
C 0.43 -0.54 -0.29
O 2.00 3.56 -0.43
O -1.94 2.18 -0.28
C 0.45 1.91 -0.37
H 0.12 -2.37 1.76
O -1.98 -1.88 0.29

Rotational constants (GHz): 0.971, 0.504, 0.346